# Computed conformers (gas phase, atoms numbered as in the SMILES, hydrogens last, machine-learned potential, ±0.4 kJ/mol)

## C[C@@H]1C[C@H](S)[C@@H](Nc2cnnn2[Si](C)(C)C)CCO1

{"conformer": "1", "shape": "C3-C4-S5-H27 -59°; C4-C6-N7-C8 -163°; C6-N7-C8-C9 4°; N11-N12-Si13-C14 128°", "energy_above_the_lowest_kj_per_mol": 0.00}
{"conformer": "2", "shape": "C3-C4-S5-H27 -60°; C4-C6-N7-C8 -161°; C6-N7-C8-C9 0°; N11-N12-Si13-C14 1°", "energy_above_the_lowest_kj_per_mol": 0.24}
{"conformer": "3", "shape": "C3-C4-S5-H27 145°; C4-C6-N7-C8 -169°; C6-N7-C8-C9 4°; N11-N12-Si13-C14 138°", "energy_above_the_lowest_kj_per_mol": 0.41}
{"conformer": "4", "shape": "C3-C4-S5-H27 158°; C4-C6-N7-C8 57°; C6-N7-C8-C9 22°; N11-N12-Si13-C14 79°", "energy_above_the_lowest_kj_per_mol": 2.81}
{"conformer": "5", "shape": "C3-C4-S5-H27 70°; C4-C6-N7-C8 -157°; C6-N7-C8-C9 -4°; N11-N12-Si13-C14 142°", "energy_above_the_lowest_kj_per_mol": 7.06}

## C[C@@H]1C[C@H](S)[C@H](Nc2cnnn2[Si](C)(C)C)CCO1

{"conformer": "1", "shape": "C3-C4-S5-H27 -70°; C4-C6-N7-C8 155°; C6-N7-C8-C9 -28°; N11-N12-Si13-C14 115°; hydrogen bond N7-H···O19 2.23 Å", "energy_above_the_lowest_kj_per_mol": 0.00}
{"conformer": "2", "shape": "C3-C4-S5-H27 -55°; C4-C6-N7-C8 68°; C6-N7-C8-C9 20°; N11-N12-Si13-C14 2°", "energy_above_the_lowest_kj_per_mol": 3.49}
{"conformer": "3", "shape": "C3-C4-S5-H27 47°; C4-C6-N7-C8 162°; C6-N7-C8-C9 -3°; N11-N12-Si13-C14 113°", "energy_above_the_lowest_kj_per_mol": 5.74}
{"conformer": "4", "shape": "C3-C4-S5-H27 -55°; C4-C6-N7-C8 64°; C6-N7-C8-C9 -92°; N11-N12-Si13-C14 134°", "energy_above_the_lowest_kj_per_mol": 6.69}
{"conformer": "5", "shape": "C3-C4-S5-H27 -56°; C4-C6-N7-C8 60°; C6-N7-C8-C9 -107°; N11-N12-Si13-C14 -36°", "energy_above_the_lowest_kj_per_mol": 7.38}